Enthalpies of homolysis, calculated (isolated molecules, 298.15 K, ±0.5 kcal/mol):

CCCCCCCF:

bond: radicals formed, enthalpy of homolysis (kcal/mol)
- C-C: [CH2]C + [CH2]CCCCF, 88.2
- C-C: [CH2]CC + [CH2]CCCF, 88.6
- C-C: [CH2]CCC + [CH2]CCF, 88.7
- C-C: [CH3] + [CH2]CCCCCF, 89.1
- C-C: [CH2]CCCC + [CH2]CF, 89.8
- C-C: [CH2]CCCCC + [CH2]F, 91.6
- C-H: C[CH]CCCCCF + [H], 98.4
- C-H: CCC[CH]CCCF + [H], 98.6
- C-H: CC[CH]CCCCF + [H], 98.7
- C-H: CCCC[CH]CCF + [H], 99.0
- C-H: CCCCCC[CH]F + [H], 99.4
- C-H: CCCCC[CH]CF + [H], 100.2
- C-H: [CH2]CCCCCCF + [H], 101.2
- C-F: [CH2]CCCCCC + [F], 113.1

O=C(O)C1CC(C2CC2)CO1:

- C-H: O=C(O)[C]1CC(C2CC2)CO1 + [H], 84.8
- C-C: O=[C]O + [CH]1CC(C2CC2)CO1, 87.3
- C-H: O=C(O)C1CC(C2CC2)[CH]O1 + [H], 95.7
- C-H: O=C(O)C1C[C](C2CC2)CO1 + [H], 96.4
- C-C: O=C(O)C1C[CH]CO1 + [CH]1CC1, 98.2
- C-H: O=C(O)C1[CH]C(C2CC2)CO1 + [H], 99.6
- C-H: O=C(O)C1CC([C]2CC2)CO1 + [H], 106.4
- C-H: O=C(O)C1CC(C2[CH]C2)CO1 + [H], 109.2
- C-O: O=[C]C1CC(C2CC2)CO1 + [OH], 109.8
- O-H: [O]C(=O)C1CC(C2CC2)CO1 + [H], 110.9